# Geometry of NN[C@@]1(OC(F)(F)F)NCC[C@@H](/C=C\C=N/O)S1, C8H13F3N4O2S, calculated (gas phase, Å, at the energy minimum)

31
NN[C@@]1(OC(F)(F)F)NCC[C@@H](/C=C\C=N/O)S1
N -3.775 0.263 -1.992
N -2.640 0.964 -1.503
C -1.524 0.160 -1.130
O -1.887 -1.015 -0.315
C -2.273 -0.900 0.964
F -1.245 -0.878 1.819
F -3.012 0.183 1.209
F -3.003 -1.968 1.262
N -0.992 -0.459 -2.299
C 0.235 -1.227 -2.109
C 1.392 -0.425 -1.527
C 1.071 0.164 -0.159
C 2.200 1.001 0.355
C 2.627 1.059 1.626
C 2.016 0.332 2.727
N 2.448 0.280 3.935
O 3.634 1.004 4.094
S -0.374 1.279 -0.247
H -3.587 0.028 -2.956
H -3.878 -0.616 -1.493
H -2.936 1.553 -0.740
H -0.855 0.282 -2.974
H 0.513 -1.631 -3.081
H 0.003 -2.073 -1.464
H 1.667 0.385 -2.207
H 2.262 -1.078 -1.422
H 0.831 -0.637 0.537
H 2.697 1.615 -0.388
H 3.469 1.689 1.870
H 1.096 -0.217 2.582
H 3.818 0.884 5.028

Rotational constants (GHz): 0.596, 0.246, 0.203